Conformers (computed, gas phase, atoms numbered as in the SMILES, hydrogens last, ±0.4 kJ/mol):

C=CCc1cccnc1-c1ccccc1

conformer: shape | ΔE (kJ/mol)
- 1: C1-C2-C3-C4 -2°; C2-C3-C4-C5 -79°; N8-C9-C10-C11 135° | 0.00
- 2: C1-C2-C3-C4 -120°; C2-C3-C4-C5 34°; N8-C9-C10-C11 134° | 3.43
- 3: C1-C2-C3-C4 113°; C2-C3-C4-C5 100°; N8-C9-C10-C11 -58° | 5.03
- 4: C1-C2-C3-C4 -119°; C2-C3-C4-C5 100°; N8-C9-C10-C11 -55° | 6.09
- 5: C1-C2-C3-C4 119°; C2-C3-C4-C5 -15°; N8-C9-C10-C11 102° | 10.35

C=CCc1cccnc1C(N)=O

- 1: C1-C2-C3-C4 -113°; C2-C3-C4-C5 96°; N8-C9-C10-N11 8°; C9-C10-N11-H21 -175° | 0.00
- 2: C1-C2-C3-C4 118°; C2-C3-C4-C5 -16°; N8-C9-C10-N11 11°; C9-C10-N11-H21 -9° | 3.33
- 3: C1-C2-C3-C4 116°; C2-C3-C4-C5 92°; N8-C9-C10-N11 -7°; C9-C10-N11-H21 6° | 3.46
- 4: C1-C2-C3-C4 -5°; C2-C3-C4-C5 96°; N8-C9-C10-N11 -7°; C9-C10-N11-H21 6° | 3.66

C=CCc1cccnc1CCl

- 1: C1-C2-C3-C4 -1°; C2-C3-C4-C5 95°; N8-C9-C10-Cl11 101° | 0.00
- 2: C1-C2-C3-C4 124°; C2-C3-C4-C5 98°; N8-C9-C10-Cl11 103° | 1.15
- 3: C1-C2-C3-C4 -118°; C2-C3-C4-C5 20°; N8-C9-C10-Cl11 -101° | 3.88
- 4: C1-C2-C3-C4 -120°; C2-C3-C4-C5 88°; N8-C9-C10-Cl11 101° | 4.49
- 5: C1-C2-C3-C4 5°; C2-C3-C4-C5 73°; N8-C9-C10-Cl11 -109° | 6.34

C=CCc1cccnc1[S@@](C)=O

- 1: C1-C2-C3-C4 -118°; C2-C3-C4-C5 -92°; N8-C9-S10-C11 79° | 0.00
- 2: C1-C2-C3-C4 111°; C2-C3-C4-C5 -96°; N8-C9-S10-C11 67° | 1.44
- 3: C1-C2-C3-C4 -112°; C2-C3-C4-C5 92°; N8-C9-S10-C11 76° | 2.35
- 4: C1-C2-C3-C4 117°; C2-C3-C4-C5 103°; N8-C9-S10-C11 35° | 2.44
- 5: C1-C2-C3-C4 -8°; C2-C3-C4-C5 106°; N8-C9-S10-C11 41° | 3.31

C=CCc1cccnc1SC

- 1: C1-C2-C3-C4 -118°; C2-C3-C4-C5 14°; N8-C9-S10-C11 -1° | 0.00
- 2: C1-C2-C3-C4 121°; C2-C3-C4-C5 -93°; N8-C9-S10-C11 -1° | 0.42
- 3: C1-C2-C3-C4 -3°; C2-C3-C4-C5 94°; N8-C9-S10-C11 3° | 0.97
- 4: C1-C2-C3-C4 119°; C2-C3-C4-C5 94°; N8-C9-S10-C11 3° | 1.72

C=CCc1ncccc1-c1ccc(C#N)cc1

- 1: C1-C2-C3-C4 130°; C2-C3-C4-N5 73°; C8-C9-C10-C11 53° | 0.00
- 2: C1-C2-C3-C4 116°; C2-C3-C4-N5 98°; C8-C9-C10-C11 117° | 2.34